## Electron affinities of radicals, computed (isolated molecules, 298.15 K, from a machine-learned potential, ±0.5 kcal/mol)

{"radical": "OC[N]c1cccc(-c2ccccc2)c1", "anion": "OC[N-]c1cccc(-c2ccccc2)c1", "electron_affinity_kcal_per_mol": 47.1}
{"radical": "OCC[N]c1cccc(S)c1", "anion": "OCC[N-]c1cccc(S)c1", "electron_affinity_kcal_per_mol": 50.7}
{"radical": "OCCNc1cccc([S])c1", "anion": "OCCNc1cccc([S-])c1", "electron_affinity_kcal_per_mol": 55.5}
{"radical": "[O]CNc1cccc(-c2ccccc2)c1", "anion": "[O-]CNc1cccc(-c2ccccc2)c1", "electron_affinity_kcal_per_mol": 58.0}
{"radical": "[O]CCNc1cccc(S)c1", "anion": "[O-]CCNc1cccc(S)c1", "electron_affinity_kcal_per_mol": 59.3}